# Reaction enthalpies from bond strengths (computed, gas phase, 298.15 K, bond dissociation enthalpies in kcal/mol, ±0.5 kcal/mol)

CC(C)CC(C)C(C)(C)C + O → CO + CCCC(C)C(C)(C)C: ΔH 16.3 kcal/mol
  broken: C-C in CC(C)CC(C)C(C)(C)C 87.2, O-H in O 118.6
  formed: C-O in CO 91.8, C-H in CCCC(C)C(C)(C)C 97.7

CC(C)CC(C)C1CC1 + S → CS + CC(C)CCC1CC1: ΔH 6.3 kcal/mol
  broken: C-C in CC(C)CC(C)C1CC1 86.1, S-H in S 90.9
  formed: C-S in CS 74.4, C-H in CC(C)CCC1CC1 96.3

CC(C)CC(C)O + S → CC(O)CC(C)CS + [H][H]: ΔH 14.0 kcal/mol
  broken: C-H in CC(C)CC(C)O 101.7, S-H in S 90.9
  formed: C-S in CC(O)CC(C)CS 74.5, H-H in [H][H] 104.1